Computed conformers (gas phase, atoms numbered as in the SMILES, hydrogens last, ±0.4 kJ/mol):

CC(C)C[P@@](CF)[C@H]1NCO[C@H]1OC(F)(F)F:

conformer	shape	relative energy (kJ/mol)
1	C1-C2-C4-P5 -170°; C2-C4-P5-C6 81°; C4-P5-C6-F7 54°; C4-P5-C8-N9 72°; O11-C12-O13-C14 -88°	0.0
2	C1-C2-C4-P5 70°; C2-C4-P5-C6 84°; C4-P5-C6-F7 56°; C4-P5-C8-N9 74°; O11-C12-O13-C14 -67°	0.7
3	C1-C2-C4-P5 -60°; C2-C4-P5-C6 99°; C4-P5-C6-F7 54°; C4-P5-C8-N9 72°; O11-C12-O13-C14 -75°	3.9
4	C1-C2-C4-P5 -149°; C2-C4-P5-C6 -43°; C4-P5-C6-F7 65°; C4-P5-C8-N9 68°; O11-C12-O13-C14 -78°	11.6
5	C1-C2-C4-P5 66°; C2-C4-P5-C6 105°; C4-P5-C6-F7 -85°; C4-P5-C8-N9 -39°; O11-C12-O13-C14 -91°	17.4

CC(C)C[P@@](CF)c1ccc([C@@](O)(B(O)O)[C@@H]2CNCOC2)nc1:

conformer	shape	relative energy (kJ/mol)
1	C1-C2-C4-P5 -66°; C2-C4-P5-C6 168°; C4-P5-C6-F7 -75°; C4-P5-C8-C9 -44°; C10-C11-C12-O13 6°; C12 on C17 equatorial; hydrogen bond O13-H···O15 2.11 Å; hydrogen bond O16-H···N23 1.96 Å	0.0
2	C1-C2-C4-P5 -141°; C2-C4-P5-C6 -51°; C4-P5-C6-F7 -178°; C4-P5-C8-C9 59°; C10-C11-C12-O13 -177°; C12 on C17 equatorial; hydrogen bond O13-H···N23 1.89 Å; hydrogen bond O15-H···O13 2.08 Å	6.6
3	C1-C2-C4-P5 173°; C2-C4-P5-C6 -42°; C4-P5-C6-F7 58°; C4-P5-C8-C9 64°; C10-C11-C12-O13 4°; C12 on C17 equatorial; hydrogen bond O15-H···N23 2.03 Å; hydrogen bond O16-H···O13 2.13 Å	15.2
4	C1-C2-C4-P5 -65°; C2-C4-P5-C6 -175°; C4-P5-C6-F7 179°; C4-P5-C8-C9 -8°; C10-C11-C12-O13 85°; C12 on C17 equatorial; hydrogen bond O16-H···O13 2.09 Å	31.1
5	C1-C2-C4-P5 175°; C2-C4-P5-C6 103°; C4-P5-C6-F7 178°; C4-P5-C8-C9 150°; C10-C11-C12-O13 177°; C12 on C17 equatorial; hydrogen bond O13-H···N23 1.92 Å	38.7

CC(C)C[P@@](CF)c1ccc([C@@](O)(B(O)O)[C@H]2CNCOC2)nc1:

conformer	shape	relative energy (kJ/mol)
1	C1-C2-C4-P5 -65°; C2-C4-P5-C6 -173°; C4-P5-C6-F7 -75°; C4-P5-C8-C9 138°; C10-C11-C12-O13 -178°; C12 on C17 equatorial; hydrogen bond O13-H···N23 1.90 Å; hydrogen bond O16-H···O13 2.08 Å	0.0
2	C1-C2-C4-P5 -65°; C2-C4-P5-C6 -174°; C4-P5-C6-F7 -75°; C4-P5-C8-C9 134°; C10-C11-C12-O13 167°; C12 on C17 equatorial; hydrogen bond O13-H···N23 1.95 Å	36.8
3	C1-C2-C4-P5 67°; C2-C4-P5-C6 86°; C4-P5-C6-F7 -76°; C4-P5-C8-C9 145°; C10-C11-C12-O13 24°; hydrogen bond O13-H···O15 2.11 Å; hydrogen bond O16-H···N23 1.87 Å	37.8
4	C1-C2-C4-P5 -67°; C2-C4-P5-C6 -172°; C4-P5-C6-F7 -75°; C4-P5-C8-C9 136°; C10-C11-C12-O13 -165°; C12 on C17 equatorial; hydrogen bond O13-H···N23 1.93 Å	45.3

CC(C)C[P@@](CF)c1ccc([C@](O)(B(O)O)[C@@H]2CNCOC2)nc1:

conformer	shape	relative energy (kJ/mol)
1	C1-C2-C4-P5 59°; C2-C4-P5-C6 69°; C4-P5-C6-F7 -84°; C4-P5-C8-C9 -48°; C10-C11-C12-O13 -2°; C12 on C17 axial; hydrogen bond O13-H···O21 1.85 Å; hydrogen bond O15-H···N23 2.06 Å; hydrogen bond O16-H···O13 2.18 Å	0.0
2	C1-C2-C4-P5 -62°; C2-C4-P5-C6 102°; C4-P5-C6-F7 178°; C4-P5-C8-C9 143°; C10-C11-C12-O13 -6°; C12 on C17 axial; hydrogen bond O16-H···N23 1.93 Å; hydrogen bond N19-H···O13 2.30 Å	3.7
3	C1-C2-C4-P5 98°; C2-C4-P5-C6 -50°; C4-P5-C6-F7 -179°; C4-P5-C8-C9 62°; C10-C11-C12-O13 -6°; C12 on C17 axial; hydrogen bond O13-H···O21 2.22 Å; hydrogen bond O15-H···N23 1.94 Å	9.2
4	C1-C2-C4-P5 173°; C2-C4-P5-C6 -170°; C4-P5-C6-F7 49°; C4-P5-C8-C9 140°; C10-C11-C12-O13 -5°; C12 on C17 axial; hydrogen bond O13-H···O21 1.92 Å	27.1
5	C1-C2-C4-P5 99°; C2-C4-P5-C6 -48°; C4-P5-C6-F7 -68°; C4-P5-C8-C9 45°; C10-C11-C12-O13 -18°; C12 on C17 axial; hydrogen bond O15-H···N23 1.91 Å; hydrogen bond O16-H···O13 2.27 Å; hydrogen bond N19-H···N23 2.27 Å	28.3

CC(C)CS(=O)(=O)[C@@]12CC[C@@H](F)[C@@H]1[C@@H](Br)CCCN2:

conformer	shape	relative energy (kJ/mol)
1	C1-C2-C4-S5 68°; C2-C4-S5-O6 -79°; C4-S5-C8-C9 -55°	0.0
2	C1-C2-C4-S5 64°; C2-C4-S5-O6 40°; C4-S5-C8-C9 57°	4.6
3	C1-C2-C4-S5 -75°; C2-C4-S5-O6 -76°; C4-S5-C8-C9 -54°	6.6
4	C1-C2-C4-S5 168°; C2-C4-S5-O6 -50°; C4-S5-C8-C9 -178°; hydrogen bond N19-H···O6 2.26 Å	12.3

CC(C)CS(=O)(=O)[C@@]12CC[C@@H](F)[C@@H]1[C@H](Br)CCCN2:

conformer	shape	relative energy (kJ/mol)
1	C1-C2-C4-S5 171°; C2-C4-S5-O6 86°; C4-S5-C8-C9 -44°	0.0
2	C1-C2-C4-S5 172°; C2-C4-S5-O6 -40°; C4-S5-C8-C9 -45°	0.2
3	C1-C2-C4-S5 -161°; C2-C4-S5-O6 -28°; C4-S5-C8-C9 -177°	0.3
4	C1-C2-C4-S5 64°; C2-C4-S5-O6 45°; C4-S5-C8-C9 -41°	4.6
5	C1-C2-C4-S5 165°; C2-C4-S5-O6 72°; C4-S5-C8-C9 -151°	15.4